Isomers of C12H10O, computed (gas phase, 298.15 K, machine-learned potential, ±0.2 kcal/mol)

| isomer | enthalpy above the lowest of these (kcal/mol) |
| --- | --- |
| C#C[C@H](C=O)/C=C\c1ccccc1 | 2.0 |
| C#C[C@H](C=O)/C=C/c1ccccc1 | 0.0 |